Calculated tautomeric equilibria (gas phase, 298.15 K, from a machine-learned potential, ±3 kJ/mol)

| tautomer A | tautomer B | ΔH (A to B) (kJ/mol) | ΔG (A to B) (kJ/mol) | B at equilibrium (%) |
| --- | --- | --- | --- | --- |
| C=C(O)c1ncccc1[N+](=O)[O-] | CC(=O)c1ncccc1[N+](=O)[O-] | -38.8 | -41.2 | >99 |
| C=C(O)c1cccc(S(=O)(=O)NCC(C)(C)C)c1 | CC(=O)c1cccc(S(=O)(=O)NCC(C)(C)C)c1 | -49.3 | -50.8 | >99 |
| C=C(O)Oc1cccc(CCCN)c1 | CC(=O)Oc1cccc(CCCN)c1 | -106.2 | -107.0 | >99 |